**Bond lengths and angles (calculated, isolated molecules, atoms numbered as in the SMILES, hydrogens last)**

CNS(=O)(=O)CC(F)(F)F:

bond: length (Å)
- C1-N2: 1.464
- N2-S3: 1.627
- S3=O4: 1.427
- S3=O5: 1.424
- S3-C6: 1.786
- C6-C7: 1.510
- C7-F8: 1.339
- C7-F9: 1.337
- C7-F10: 1.328

angle: value (degrees)
- C1-N2-S3: 119.7
- N2-S3-O4: 107.2
- N2-S3-O5: 109.3
- N2-S3-C6: 104.6
- O4-S3-O5: 122.5
- O4-S3-C6: 104.1
- O5-S3-C6: 107.7
- S3-C6-C7: 116.7
- C6-C7-F8: 109.2
- C6-C7-F9: 112.4
- C6-C7-F10: 112.6
- F8-C7-F9: 107.2
- F8-C7-F10: 107.5
- F9-C7-F10: 107.7

CNS(=O)(=O)CCc1ccccc1:

bond: length (Å)
- C1-N2: 1.462
- N2-S3: 1.644
- S3=O4: 1.430
- S3=O5: 1.430
- S3-C6: 1.770
- C6-C7: 1.524
- C7-C8: 1.505
- C8:C9: 1.394
- C9:C10: 1.391
- C10:C11: 1.390
- C11:C12: 1.391
- C12:C13: 1.390
- C13:C8: 1.395

angle: value (degrees)
- C1-N2-S3: 117.7
- N2-S3-O4: 110.0
- N2-S3-O5: 105.9
- N2-S3-C6: 102.7
- O4-S3-O5: 121.0
- O4-S3-C6: 107.0
- O5-S3-C6: 108.8
- S3-C6-C7: 113.2
- C6-C7-C8: 110.5
- C7-C8-C9: 120.7
- C7-C8-C13: 120.5
- C9-C8-C13: 118.7
- C8-C9-C10: 120.8
- C9-C10-C11: 120.1

COC(=O)CNS(=O)(=O)CBr:

bond: length (Å)
- C1-O2: 1.436
- O2-C3: 1.331
- C3=O4: 1.205
- C3-C5: 1.509
- C5-N6: 1.452
- N6-S7: 1.625
- S7=O8: 1.426
- S7=O9: 1.427
- S7-C10: 1.778
- C10-Br11: 1.922

angle: value (degrees)
- C1-O2-C3: 114.6
- O2-C3-O4: 124.8
- O2-C3-C5: 110.9
- O4-C3-C5: 124.3
- C3-C5-N6: 108.7
- C5-N6-S7: 120.9
- N6-S7-O8: 110.0
- N6-S7-O9: 107.2
- N6-S7-C10: 103.7
- O8-S7-O9: 121.9
- O8-S7-C10: 107.8
- O9-S7-C10: 104.7
- S7-C10-Br11: 112.7

COC(=O)CNS(=O)(=O)CC#N:

bond: length (Å)
- C1-O2: 1.437
- O2-C3: 1.324
- C3=O4: 1.207
- C3-C5: 1.514
- C5-N6: 1.449
- N6-S7: 1.622
- S7=O8: 1.422
- S7=O9: 1.422
- S7-C10: 1.804
- C10-C11: 1.455
- C11#N12: 1.156

angle: value (degrees)
- C1-O2-C3: 114.9
- O2-C3-O4: 125.3
- O2-C3-C5: 111.0
- O4-C3-C5: 123.6
- C3-C5-N6: 111.6
- C5-N6-S7: 120.8
- N6-S7-O8: 106.4
- N6-S7-O9: 107.7
- N6-S7-C10: 107.9
- O8-S7-O9: 123.1
- O8-S7-C10: 104.6
- O9-S7-C10: 106.5
- S7-C10-C11: 112.5
- C10-C11-N12: 178.0

COC(=O)CNS(=O)(=O)CC(=O)OC:

bond: length (Å)
- C1-O2: 1.433
- O2-C3: 1.328
- C3=O4: 1.206
- C3-C5: 1.513
- C5-N6: 1.448
- N6-S7: 1.627
- S7=O8: 1.424
- S7=O9: 1.426
- S7-C10: 1.798
- C10-C11: 1.505
- C11=O12: 1.206
- C11-O13: 1.331
- O13-C14: 1.435

angle: value (degrees)
- C1-O2-C3: 114.6
- O2-C3-O4: 124.9
- O2-C3-C5: 111.0
- O4-C3-C5: 124.0
- C3-C5-N6: 111.8
- C5-N6-S7: 121.2
- N6-S7-O8: 105.5
- N6-S7-O9: 107.4
- N6-S7-C10: 108.7
- O8-S7-O9: 122.5
- O8-S7-C10: 105.5
- O9-S7-C10: 106.7
- S7-C10-C11: 111.0
- C10-C11-O12: 124.6

COC(=O)CNS(=O)(=O)CC(C)(C)C:

bond: length (Å)
- C1-O2: 1.435
- O2-C3: 1.334
- C3=O4: 1.205
- C3-C5: 1.514
- C5-N6: 1.444
- N6-S7: 1.639
- S7=O8: 1.429
- S7=O9: 1.426
- S7-C10: 1.781
- C10-C11: 1.539
- C11-C12: 1.528
- C11-C13: 1.527
- C11-C14: 1.530

angle: value (degrees)
- C1-O2-C3: 114.8
- O2-C3-O4: 124.6
- O2-C3-C5: 110.8
- O4-C3-C5: 124.6
- C3-C5-N6: 112.9
- C5-N6-S7: 120.0
- N6-S7-O8: 106.1
- N6-S7-O9: 105.4
- N6-S7-C10: 105.7
- O8-S7-O9: 121.6
- O8-S7-C10: 108.6
- O9-S7-C10: 108.4
- S7-C10-C11: 117.1
- C10-C11-C12: 111.0